A relaxed molecule: calculated positions (Å); atoms in the order of the SMILES, hydrogens last

atom x y z
C1 -1.559 2.152 1.689
O2 -0.342 1.800 2.373
S3 0.021 0.263 2.424
O4 1.135 0.188 3.298
O5 -1.169 -0.484 2.658
C6 0.558 -0.053 0.780
C7 1.809 0.413 0.383
C8 2.229 0.173 -0.916
C9 1.406 -0.527 -1.798
C10 0.152 -1.002 -1.404
Si11 -0.937 -1.954 -2.588
C12 -0.266 -0.752 -0.091
H13 -1.651 3.225 1.806
H14 -2.402 1.640 2.144
H15 -1.483 1.895 0.633
H16 2.435 0.939 1.089
H17 3.198 0.522 -1.242
H18 1.754 -0.712 -2.806
H19 -0.191 -2.160 -3.843
H20 -2.174 -1.199 -2.867
H21 -1.305 -3.255 -2.000
H22 -1.220 -1.111 0.275

Bonds of each atom but hydrogen, with their lengths:
C1: O2 1.440, H13 1.083, H14 1.086, H15 1.089
O2: C1 1.440, S3 1.580
S3: O2 1.580, O4 1.418, O5 1.424, C6 1.758
O4: S3 1.418
O5: S3 1.424
C6: S3 1.758, C7 1.393, C12 1.388
C7: C6 1.393, C8 1.386, H16 1.080
C8: C7 1.386, C9 1.395, H17 1.080
C9: C8 1.395, C10 1.398, H18 1.082
C10: C9 1.398, Si11 1.869, C12 1.400
Si11: C10 1.869, H19 1.474, H20 1.476, H21 1.474
C12: C6 1.388, C10 1.400, H22 1.083

Double bonds: S3=O4, S3=O5
Aromatic bonds: C6:C7, C6:C12, C7:C8, C8:C9, C9:C10, C10:C12

SMILES: COS(=O)(=O)c1cccc([SiH3])c1